Tautomeric equilibria (calculated, gas phase, 298.15 K, from a machine-learned potential, ±0.4 kcal/mol):

tautomer A: tautomer B; ΔH (A to B) (kcal/mol); ΔG (A to B) (kcal/mol)
O=NCc1n[nH]c(=O)o1: ON=Cc1nnc(O)o1; -3.0; -2.1
O=c1[nH]nc(C=NO)o1: ON=Cc1nnc(O)o1; 13.7; 13.9
O=C1N=NC(=CNO)O1: ON=Cc1nnc(O)o1; -13.0; -12.7
O=NCc1nnc(O)o1: ON=Cc1nnc(O)o1; -17.0; -16.1
C=CCC#CCC(=N)O: C=CCC#CCC(N)=O; -11.8; -12.2
C=CCC#CC=C(N)O: C=CCC#CCC(N)=O; -16.2; -16.5
COc1n[nH][nH]c1=O: COc1[nH]nnc1O; 0.4; -0.2
COc1n[nH]nc1O: COc1[nH]nnc1O; 6.9; 7.1
COc1nn[nH]c1O: COc1[nH]nnc1O; 0.0; 0.2
CCC1CC=C(O)N1: CCC1CCC(=O)N1; -26.9; -26.9
CCC1CCC(O)=N1: CCC1CCC(=O)N1; -11.3; -11.4
CS(=O)C(S)=CC#N: CS(=O)C(=S)CC#N; 5.6; 5.2
NC(=O)C1N=CN=N1: NC(=O)c1ncn[nH]1; -35.3; -35.0
N=C(O)C1N=CN=N1: NC(=O)c1ncn[nH]1; -47.7; -47.6
NC(=O)c1nc[nH]n1: NC(=O)c1ncn[nH]1; -4.5; -4.2
NC(O)=C1N=CN=N1: NC(=O)c1ncn[nH]1; -24.1; -24.4
OC(O)=CC=CC1CC1: O=C(O)CC=CC1CC1; -20.6; -20.4
CSC=C(O)OCBr: CSCC(=O)OCBr; -24.4; -24.2
O=NC=C1C=NON1: ON=Cc1cnon1; -37.8; -37.9
O=NCc1cnon1: ON=Cc1cnon1; -18.4; -17.6
ON=C=C1C=NON1: ON=Cc1cnon1; -51.0; -49.9
CC(O)=NC(=O)C=O: CC(=O)NC(=O)C=O; -12.4; -12.1
C=C(O)NC(=O)C=O: CC(=O)NC(=O)C=O; -16.8; -17.4
C=C(O)N=C(O)C=O: CC(=O)NC(=O)C=O; -28.1; -28.8
CC(=O)N=C(O)C=O: CC(=O)NC(=O)C=O; -11.5; -11.6
CN(C)c1nnn[nH]1: CN(C)c1nn[nH]n1; -2.3; -2.1